Heats of reaction (computed, gas phase, 298.15 K, ±0.03 eV)

reaction                                                                                reaction enthalpy (eV)
O=C(CC(O)CF)OO + dimethyl sulfide (CSC) → O=C(O)CC(O)CF + dimethyl sulfoxide (CS(C)=O)  -2.140